# Bonds broken and formed, computed (gas phase, 298.15 K, bond dissociation enthalpies in kcal/mol, from a machine-learned potential, ±0.5 kcal/mol)

C#CCC1=CC1CC#N + hydrogen ([H][H]) -> N#CCC1C=C1 + propyne (C#CC)
Broken: C-C in C#CCC1=CC1CC#N 89.8, H-H in hydrogen ([H][H]) 104.1
Formed: C-H in N#CCC1C=C1 109.4, C-H in propyne (C#CC) 91.5
ΔH = 193.9 - 200.9 = -7.0 kcal/mol

C1=C(C2CO2)C1C1CO1 + bromine (BrBr) -> BrC1C=C1C1CO1 + bromooxirane (BrC1CO1)
Broken: C-C in C1=C(C2CO2)C1C1CO1 97.7, Br-Br in bromine (BrBr) 46.0
Formed: C-Br in BrC1C=C1C1CO1 74.7, C-Br in bromooxirane (BrC1CO1) 74.2
ΔH = 143.7 - 148.9 = -5.2 kcal/mol

C1=C(Oc2ccccc2)C1c1ccncc1 + chloromethane (CCl) -> methane (C) + ClC1(c2ccncc2)C=C1Oc1ccccc1
Broken: H-C in C1=C(Oc2ccccc2)C1c1ccncc1 88.5, C-Cl in chloromethane (CCl) 83.6
Formed: H-C in methane (C) 104.7, C-Cl in ClC1(c2ccncc2)C=C1Oc1ccccc1 75.5
ΔH = 172.1 - 180.2 = -8.1 kcal/mol